Computed bond lengths and angles (isolated molecules, atoms numbered as in the SMILES, hydrogens last)

O=C(O)SCc1c(/C=N/[C@H]2CCOC2)nnc(C(=O)O)c1F

| bond | length (Å) |
| --- | --- |
| O1=C2 | 1.202 |
| C2-O3 | 1.330 |
| C2-S4 | 1.773 |
| S4-C5 | 1.824 |
| C5-C6 | 1.497 |
| C6:C7 | 1.409 |
| C7-C8 | 1.478 |
| C8=N9 | 1.270 |
| N9-C10 | 1.455 |
| C10-C11 | 1.530 |
| C11-C12 | 1.524 |
| C12-O13 | 1.440 |
| O13-C14 | 1.434 |
| C7:N15 | 1.340 |
| N15:N16 | 1.316 |
| N16:C17 | 1.330 |
| C17-C18 | 1.507 |
| C18=O19 | 1.197 |
| C18-O20 | 1.334 |
| C17:C21 | 1.394 |
| C21-F22 | 1.321 |
| C21:C6 | 1.382 |
| C14-C10 | 1.521 |

| angle | value (degrees) |
| --- | --- |
| O1-C2-O3 | 125.6 |
| O1-C2-S4 | 120.2 |
| O3-C2-S4 | 114.2 |
| C2-S4-C5 | 102.5 |
| S4-C5-C6 | 108.4 |
| C5-C6-C7 | 125.4 |
| C5-C6-C21 | 119.8 |
| C7-C6-C21 | 114.8 |
| C6-C7-C8 | 126.3 |
| C6-C7-N15 | 123.2 |
| C8-C7-N15 | 110.5 |
| C7-C8-N9 | 124.4 |
| C8-N9-C10 | 116.4 |
| N9-C10-C11 | 109.2 |

O=C(O)SCc1c(/C=N\[C@H]2CCOC2)nnc(C(=O)O)c1F

| bond | length (Å) |
| --- | --- |
| O1=C2 | 1.202 |
| C2-O3 | 1.339 |
| C2-S4 | 1.760 |
| S4-C5 | 1.814 |
| C5-C6 | 1.498 |
| C6:C7 | 1.402 |
| C7-C8 | 1.496 |
| C8=N9 | 1.270 |
| N9-C10 | 1.451 |
| C10-C11 | 1.543 |
| C11-C12 | 1.527 |
| C12-O13 | 1.418 |
| O13-C14 | 1.414 |
| C7:N15 | 1.336 |
| N15:N16 | 1.320 |
| N16:C17 | 1.332 |
| C17-C18 | 1.506 |
| C18=O19 | 1.197 |
| C18-O20 | 1.333 |
| C17:C21 | 1.392 |
| C21-F22 | 1.321 |
| C21:C6 | 1.380 |
| C14-C10 | 1.543 |

| angle | value (degrees) |
| --- | --- |
| O1-C2-O3 | 124.8 |
| O1-C2-S4 | 125.8 |
| O3-C2-S4 | 109.4 |
| C2-S4-C5 | 97.4 |
| S4-C5-C6 | 112.9 |
| C5-C6-C7 | 123.7 |
| C5-C6-C21 | 120.8 |
| C7-C6-C21 | 115.5 |
| C6-C7-C8 | 123.4 |
| C6-C7-N15 | 123.4 |
| C8-C7-N15 | 113.2 |
| C7-C8-N9 | 127.1 |
| C8-N9-C10 | 120.9 |
| N9-C10-C11 | 110.6 |

C#C[C@H]1C(=O)N[C@H]1[N+](=O)[O-]

| bond | length (Å) |
| --- | --- |
| C1#C2 | 1.203 |
| C2-C3 | 1.445 |
| C3-C4 | 1.558 |
| C4=O5 | 1.190 |
| C4-N6 | 1.380 |
| N6-C7 | 1.424 |
| C7-N8 | 1.510 |
| N8=O9 | 1.216 |
| N8-O10 | 1.219 |
| C7-C3 | 1.562 |

| angle | value (degrees) |
| --- | --- |
| C1-C2-C3 | 178.2 |
| C2-C3-C4 | 117.1 |
| C2-C3-C7 | 118.0 |
| C4-C3-C7 | 84.0 |
| C3-C4-O5 | 135.9 |
| C3-C4-N6 | 90.5 |
| O5-C4-N6 | 133.5 |
| C4-N6-C7 | 96.2 |
| N6-C7-N8 | 114.5 |
| N6-C7-C3 | 88.8 |
| N8-C7-C3 | 111.9 |
| C7-N8-O9 | 118.4 |
| C7-N8-O10 | 114.9 |
| O9-N8-O10 | 126.7 |

C#C[C@H]1C(=O)N[C@@H]1[N+](=O)[O-]

| bond | length (Å) |
| --- | --- |
| C1#C2 | 1.204 |
| C2-C3 | 1.446 |
| C3-C4 | 1.558 |
| C4=O5 | 1.190 |
| C4-N6 | 1.378 |
| N6-C7 | 1.423 |
| C7-N8 | 1.512 |
| N8=O9 | 1.217 |
| N8-O10 | 1.219 |
| C7-C3 | 1.556 |

| angle | value (degrees) |
| --- | --- |
| C1-C2-C3 | 178.7 |
| C2-C3-C4 | 116.7 |
| C2-C3-C7 | 116.8 |
| C4-C3-C7 | 84.2 |
| C3-C4-O5 | 135.8 |
| C3-C4-N6 | 90.5 |
| O5-C4-N6 | 133.6 |
| C4-N6-C7 | 96.3 |
| N6-C7-N8 | 114.5 |
| N6-C7-C3 | 89.0 |
| N8-C7-C3 | 111.3 |
| C7-N8-O9 | 118.3 |
| C7-N8-O10 | 115.2 |
| O9-N8-O10 | 126.5 |

CC(=O)O[C@H](CCF)P(C)C

| bond | length (Å) |
| --- | --- |
| C1-C2 | 1.500 |
| C2=O3 | 1.202 |
| C2-O4 | 1.351 |
| O4-C5 | 1.447 |
| C5-C6 | 1.519 |
| C6-C7 | 1.509 |
| C7-F8 | 1.389 |
| C5-P9 | 1.856 |
| P9-C10 | 1.837 |
| P9-C11 | 1.833 |

| angle | value (degrees) |
| --- | --- |
| C1-C2-O3 | 125.4 |
| C1-C2-O4 | 110.3 |
| O3-C2-O4 | 124.2 |
| C2-O4-C5 | 117.1 |
| O4-C5-C6 | 106.8 |
| O4-C5-P9 | 113.1 |
| C6-C5-P9 | 111.3 |
| C5-C6-C7 | 112.9 |
| C6-C7-F8 | 109.7 |
| C5-P9-C10 | 100.1 |
| C5-P9-C11 | 100.1 |
| C10-P9-C11 | 99.1 |

CC(=O)CC(C)(C)c1ccccc1

| bond | length (Å) |
| --- | --- |
| C1-C2 | 1.505 |
| C2=O3 | 1.214 |
| C2-C4 | 1.517 |
| C4-C5 | 1.551 |
| C5-C6 | 1.532 |
| C5-C7 | 1.528 |
| C5-C8 | 1.525 |
| C8:C9 | 1.395 |
| C9:C10 | 1.393 |
| C10:C11 | 1.388 |
| C11:C12 | 1.391 |
| C12:C13 | 1.388 |
| C13:C8 | 1.400 |

| angle | value (degrees) |
| --- | --- |
| C1-C2-O3 | 121.6 |
| C1-C2-C4 | 117.6 |
| O3-C2-C4 | 120.8 |
| C2-C4-C5 | 113.2 |
| C4-C5-C6 | 107.8 |
| C4-C5-C7 | 109.8 |
| C4-C5-C8 | 108.8 |
| C6-C5-C7 | 107.6 |
| C6-C5-C8 | 110.4 |
| C7-C5-C8 | 112.4 |
| C5-C8-C9 | 122.1 |
| C5-C8-C13 | 120.0 |
| C9-C8-C13 | 117.7 |
| C8-C9-C10 | 121.1 |